**Computed bond lengths and angles (gas phase, atoms numbered as in the SMILES, hydrogens last)**

C=C[C@@H](CN)OC(=O)CCC(=O)O:

bond	length (Å)
C1=C2	1.331
C2-C3	1.492
C3-C4	1.522
C4-N5	1.461
C3-O6	1.453
O6-C7	1.341
C7=O8	1.204
C7-C9	1.511
C9-C10	1.517
C10-C11	1.502
C11=O12	1.206
C11-O13	1.343
C1-H14	1.082
C1-H15	1.080
C2-H16	1.082
C3-H17	1.089
C4-H18	1.093
C4-H19	1.090
N5-H20	1.013
N5-H21	1.010
C9-H22	1.090
C9-H23	1.089
C10-H24	1.087
C10-H25	1.092
O13-H26	0.966

angle	value (degrees)
C1-C2-C3	122.5
C2-C3-C4	113.3
C2-C3-O6	106.2
C4-C3-O6	108.8
C3-C4-N5	110.8
C3-O6-C7	116.5
O6-C7-O8	124.4
O6-C7-C9	112.0
O8-C7-C9	123.6
C7-C9-C10	115.1
C9-C10-C11	112.1
C10-C11-O12	125.4
C10-C11-O13	111.8
O12-C11-O13	122.7

CCN1CCO[C@@H](S(C)(=O)=O)C1:

bond	length (Å)
C1-C2	1.518
C2-N3	1.459
N3-C4	1.456
C4-C5	1.511
C5-O6	1.426
O6-C7	1.404
C7-S8	1.798
S8-C9	1.762
S8=O10	1.432
S8=O11	1.435
C7-C12	1.518
C12-N3	1.457
C1-H13	1.088
C1-H14	1.089
C1-H15	1.089
C2-H16	1.091
C2-H17	1.102
C4-H18	1.091
C4-H19	1.102
C5-H20	1.087
C5-H21	1.094
C7-H22	1.096
C9-H23	1.086
C9-H24	1.088
C9-H25	1.085
C12-H26	1.088
C12-H27	1.101

angle	value (degrees)
C1-C2-N3	112.9
C2-N3-C4	110.5
C2-N3-C12	111.6
C4-N3-C12	108.8
N3-C4-C5	109.6
C4-C5-O6	110.8
C5-O6-C7	110.3
O6-C7-S8	107.4
O6-C7-C12	112.6
S8-C7-C12	109.0
C7-S8-C9	103.1
C7-S8-O10	109.1
C7-S8-O11	106.0
C9-S8-O10	108.3

COC(=O)N(OC(C)C)c1ccc(Br)cc1:

bond	length (Å)
C1-O2	1.432
O2-C3	1.336
C3=O4	1.208
C3-N5	1.380
N5-O6	1.388
O6-C7	1.446
C7-C8	1.511
C7-C9	1.513
N5-C10	1.418
C10:C11	1.396
C11:C12	1.388
C12:C13	1.388
C13-Br14	1.889
C13:C15	1.386
C15:C16	1.390
C16:C10	1.394
C1-H17	1.084
C1-H18	1.087
C1-H19	1.086
C7-H20	1.094
C8-H21	1.089
C8-H22	1.088
C8-H23	1.088
C9-H24	1.089
C9-H25	1.088
C9-H26	1.090
C11-H27	1.077
C12-H28	1.080
C15-H29	1.080
C16-H30	1.078

angle	value (degrees)
C1-O2-C3	113.2
O2-C3-O4	124.8
O2-C3-N5	111.4
O4-C3-N5	123.8
C3-N5-O6	116.3
C3-N5-C10	123.3
O6-N5-C10	115.0
N5-O6-C7	110.3
O6-C7-C8	104.3
O6-C7-C9	111.6
C8-C7-C9	112.9
N5-C10-C11	120.9
N5-C10-C16	119.1
C11-C10-C16	119.9

C[Si](C)([C@@H](Cl)B(O)O)[C@@]1(S)CS1:

bond	length (Å)
C1-Si2	1.856
Si2-C3	1.854
Si2-C4	1.892
C4-Cl5	1.802
C4-B6	1.579
B6-O7	1.365
B6-O8	1.356
Si2-C9	1.894
C9-S10	1.796
C9-C11	1.485
C11-S12	1.814
S12-C9	1.826
C1-H13	1.090
C1-H14	1.090
C1-H15	1.091
C3-H16	1.090
C3-H17	1.091
C3-H18	1.090
C4-H19	1.092
O7-H20	0.964
O8-H21	0.960
S10-H22	1.341
C11-H23	1.082
C11-H24	1.082

angle	value (degrees)
C1-Si2-C3	113.3
C1-Si2-C4	109.7
C1-Si2-C9	109.0
C3-Si2-C4	110.6
C3-Si2-C9	108.4
C4-Si2-C9	105.5
Si2-C4-Cl5	106.0
Si2-C4-B6	113.2
Cl5-C4-B6	112.9
C4-B6-O7	121.2
C4-B6-O8	120.1
O7-B6-O8	118.6
Si2-C9-S10	112.9
Si2-C9-C11	119.9

C=CCC1=CCC[C@@H]1C=C:

bond	length (Å)
C1=C2	1.332
C2-C3	1.503
C3-C4	1.499
C4=C5	1.336
C5-C6	1.503
C6-C7	1.538
C7-C8	1.544
C8-C9	1.497
C9=C10	1.332
C8-C4	1.519
C1-H11	1.081
C1-H12	1.082
C2-H13	1.085
C3-H14	1.092
C3-H15	1.092
C5-H16	1.082
C6-H17	1.094
C6-H18	1.090
C7-H19	1.091
C7-H20	1.088
C8-H21	1.096
C9-H22	1.087
C10-H23	1.082
C10-H24	1.080

angle	value (degrees)
C1-C2-C3	124.5
C2-C3-C4	111.1
C3-C4-C5	127.0
C3-C4-C8	121.5
C5-C4-C8	111.3
C4-C5-C6	112.4
C5-C6-C7	102.6
C6-C7-C8	105.9
C7-C8-C9	112.8
C7-C8-C4	102.4
C9-C8-C4	113.6
C8-C9-C10	124.9